Computed proton affinity by substituent (isolated molecules, 298.15 K, ±2 kJ/mol):

substituent     molecule              product                   proton affinity (kJ/mol)
H               CSC(C)=O              CSC(C)=[OH+]              832.8
methyl          CCC(=O)SC             CCC(=[OH+])SC             840.1
tert-butyl      CSC(=O)CC(C)(C)C      CSC(=[OH+])CC(C)(C)C      840.5
phenoxy         CSC(=O)COc1ccccc1     CSC(=[OH+])COc1ccccc1     849.0
4-chlorophenyl  CSC(=O)Cc1ccc(Cl)cc1  CSC(=[OH+])Cc1ccc(Cl)cc1  852.6
formyl          CSC(=O)CC=O           CSC(=[OH+])CC=O           853.5
cyclobutyl      CSC(=O)CC1CCC1        CSC(=[OH+])CC1CCC1        856.5
2-furyl         CSC(=O)Cc1ccco1       CSC(=[OH+])Cc1ccco1       860.7
carboxy         CSC(=O)CC(=O)O        CSC(=[OH+])CC(=O)O        866.3
acetyl          CSC(=O)CC(C)=O        CSC(=[OH+])CC(C)=O        877.3
4-aminophenyl   CSC(=O)Cc1ccc(N)cc1   CSC(=[OH+])Cc1ccc(N)cc1   882.0
carboxymethyl   CSC(=O)CCC(=O)O       CSC(=[OH+])CCC(=O)O       889.0